Calculated positions (Å), relaxed molecules. Atoms in no particular order

C1: at (-2.14, -1.32, -0.35)
Br2: at (3.48, 1.33, -0.87)
C3: at (-0.37, 0.28, 0.63)
H4: at (1.72, -0.24, 0.89)
H5: at (-0.98, 1.10, 0.26)
O6: at (0.86, 1.22, -1.72)
C7: at (1.11, 0.61, 0.60)
O8: at (-3.04, -0.68, 0.14)
O9: at (0.16, -1.69, -0.64)
C10: at (1.55, 1.04, -0.77)
H11: at (-2.31, -2.23, -0.95)
C12: at (-0.68, -0.96, -0.16)
H13: at (1.35, 1.43, 1.28)
H14: at (-0.70, 0.10, 1.66)

Bonds of each atom but hydrogen, with their lengths:
C1: O8 1.21, H11 1.10, C12 1.52
Br2: C10 1.95
C3: H5 1.09, C7 1.52, C12 1.50, H14 1.10
O6: C10 1.19
C7: C3 1.52, H4 1.09, C10 1.50, H13 1.09
O8: C1 1.21
O9: C12 1.21
C10: Br2 1.95, O6 1.19, C7 1.50
C12: C1 1.52, C3 1.50, O9 1.21

Double bonds: C1=O8, O6=C10, O9=C12

SMILES: O=CC(=O)CCC(=O)Br

Atoms in the order of the SMILES: O8, C1, C12, O9, C3, C7, C10, O6, Br2


C1: at (-1.56, 0.41, -0.15)
C2: at (-1.54, -1.29, -2.51)
H3: at (-1.63, -1.94, -3.37)
C4: at (-1.67, 0.03, -2.63)
C5: at (0.87, 0.55, 0.34)
H6: at (2.91, 0.69, 0.78)
H7: at (-2.37, 1.73, -1.58)
H8: at (0.88, -0.26, 2.91)
H9: at (-1.87, 0.45, -3.61)
H10: at (-2.53, 0.07, 0.20)
C11: at (1.89, -0.03, 2.59)
H12: at (-0.70, -0.24, 1.62)
H13: at (-1.33, -1.75, -1.55)
N14: at (3.38, -2.15, 2.95)
C15: at (-0.51, 0.22, 0.67)
H16: at (1.06, 0.91, -0.66)
C17: at (2.72, -1.22, 2.79)
H18: at (2.27, 0.76, 3.24)
C19: at (1.93, 0.43, 1.15)
H20: at (-0.64, 1.62, -1.66)
C21: at (-1.54, 1.02, -1.51)

Bonds of each atom but hydrogen, with their lengths:
C1: H10 1.09, C15 1.35, C21 1.49
C2: H3 1.08, C4 1.33, H13 1.09
C4: C2 1.33, H9 1.08, C21 1.50
C5: C15 1.46, H16 1.08, C19 1.34
C11: H8 1.08, C17 1.46, H18 1.09, C19 1.51
N14: C17 1.15
C15: C1 1.35, C5 1.46, H12 1.07
C17: C11 1.46, N14 1.15
C19: C5 1.34, H6 1.08, C11 1.51
C21: C1 1.49, C4 1.50, H7 1.09, H20 1.09

Double bonds: C1=C15, C2=C4, C5=C19
Triple bond: N14#C17

C1=C15 Z: C21 and C5 on the same side
C5=C19 Z: C15 and C11 on the same side

SMILES: C=CC/C=C\C=C/CC#N

Atoms in the order of the SMILES: C2, C4, C21, C1, C15, C5, C19, C11, C17, N14